Reaction energies, calculated (isolated molecules, 298.15 K, ±1.7 to 5 kJ/mol)

reaction: heat of reaction (kJ/mol)
- NC(=O)CSCBr + chlorine (ClCl) ⇌ NC(=O)C(Cl)SCBr + hydrogen chloride (Cl): -109
- NC(=O)CSCBr + hydrogen peroxide (OO) ⇌ NC(=O)CS(=O)CBr + water (O): -219
- NC(=O)CSCBr + methane (C) ⇌ CCSCBr + formamide (NC=O): 31
- NC(=O)CSCBr + chlorine (ClCl) ⇌ NC(=O)CSC(Cl)Br + hydrogen chloride (Cl): -99
- NC(=O)CSCBr + water (O) ⇌ ammonia (N) + O=C(O)CSCBr: 7
- NC(=O)CSCBr + ammonia (N) ⇌ NCSCC(N)=O + hydrogen bromide (Br): 6
- NC(=O)CSCBr + hydrogen chloride (Cl) ⇌ NC(=O)CSCCl + hydrogen bromide (Br): 10
- NC(=O)CSCBr + methane (C) ⇌ acetamide (CC(N)=O) + CSCBr: 10
- C=CC=CCOCC=C + chlorine (ClCl) ⇌ C=CC=CC(Cl)OCC=C + hydrogen chloride (Cl): -140
- C=CC=CCOCC=C + methane (C) ⇌ C=CC=CC + C=CCOC: 19
- C=CC=CCOCC=C + hydrogen chloride (Cl) ⇌ C=CC=CCOCC(C)Cl: -76
- C=CC=CCOCC=C + hydrogen bromide (Br) ⇌ C=CCOCC=CC(C)Br: -63
- C=CC=CCOCC=C + ethylene (C=C) ⇌ C=CCOCC1C=CCCC1: -168
- C=CC=CCOCC=C + chlorine (ClCl) ⇌ C=CC=CCOC(Cl)C=C + hydrogen chloride (Cl): -142
- C=CC=CCOCC=C + hydrogen ([H][H]) ⇌ C=CCOCC=CCC: -108
- C=CC=CCOCC=C + bromine (BrBr) ⇌ C=CCOCC=CC(Br)CBr: -110
- CSc1ccccc1O + hydrogen peroxide (OO) ⇌ CS(=O)c1ccccc1O + water (O): -223
- CSc1ccccc1O + chlorine (ClCl) ⇌ CSc1c(O)cccc1Cl + hydrogen chloride (Cl): -120
- CSc1ccccc1O + nitric acid (O[N+](=O)[O-]) ⇌ CSc1ccc([N+](=O)[O-])cc1O + water (O): -124
- CSc1ccccc1O + chlorine (ClCl) ⇌ CSc1ccc(Cl)cc1O + hydrogen chloride (Cl): -122
- CSc1ccccc1O + chlorine (ClCl) ⇌ Oc1ccccc1SCCl + hydrogen chloride (Cl): -112
- CSc1ccccc1O + nitric acid (O[N+](=O)[O-]) ⇌ CSc1cccc([N+](=O)[O-])c1O + water (O): -122
- CNc1nc(NCNC(C)=O)c(N)nc1Nc1cnccn1 + nitric acid (O[N+](=O)[O-]) ⇌ CNc1nc(NCNC(C)=O)c(N)nc1Nc1cncc([N+](=O)[O-])n1 + water (O): -115
- CNc1nc(NCNC(C)=O)c(N)nc1Nc1cnccn1 + nitric acid (O[N+](=O)[O-]) ⇌ CNc1nc(NCNC(C)=O)c(N)nc1Nc1cnc([N+](=O)[O-])cn1 + water (O): -108
- CNc1nc(NCNC(C)=O)c(N)nc1Nc1cnccn1 + chlorine (ClCl) ⇌ CNc1nc(NCNC(C)=O)c(N)nc1Nc1cnc(Cl)cn1 + hydrogen chloride (Cl): -111
- CNc1nc(NCNC(C)=O)c(N)nc1Nc1cnccn1 + methane (C) ⇌ ethane (CC) + CNc1nc(NCNC=O)c(N)nc1Nc1cnccn1: 41
- CNc1nc(NCNC(C)=O)c(N)nc1Nc1cnccn1 + chlorine (ClCl) ⇌ CC(=O)NCNc1nc(NCCl)c(Nc2cnccn2)nc1N + hydrogen chloride (Cl): -126
- CNc1nc(NCNC(C)=O)c(N)nc1Nc1cnccn1 + chlorine (ClCl) ⇌ CNc1nc(NC(Cl)NC(C)=O)c(N)nc1Nc1cnccn1 + hydrogen chloride (Cl): -110
- CNc1nc(NCNC(C)=O)c(N)nc1Nc1cnccn1 + water (O) ⇌ acetic acid (CC(=O)O) + CNc1nc(NCN)c(N)nc1Nc1cnccn1: 31
- CNc1nc(NCNC(C)=O)c(N)nc1Nc1cnccn1 + chlorine (ClCl) ⇌ CNc1nc(NCNC(C)=O)c(N)nc1Nc1nccnc1Cl + hydrogen chloride (Cl): -118
- COC=NO + hydrogen ([H][H]) ⇌ COCNO: -49
- COC=NO + chlorine (ClCl) ⇌ ON=COCCl + hydrogen chloride (Cl): -117
- N#CCC(=N)OCC=O + water (O) ⇌ N=C(CC(N)=O)OCC=O: -98
- N#CCC(=N)OCC=O + methane (C) ⇌ formaldehyde (C=O) + CCOC(=N)CC#N: 30
- N#CCC(=N)OCC=O + methanol (CO) ⇌ COC(O)COC(=N)CC#N: -69
- N#CCC(=N)OCC=O + hydrogen peroxide (OO) ⇌ N#CCC(=N)OCC(=O)O + water (O): -378
- N#CCC(=N)OCC=O + hydrogen ([H][H]) ⇌ N#CCC(=N)OCCO: -84
- N#CCC(=N)OCC=O + hydrogen ([H][H]) ⇌ N#CCC(N)OCC=O: -72
- N#CCC(=N)OCC=O + chlorine (ClCl) ⇌ N#CC(Cl)C(=N)OCC=O + hydrogen chloride (Cl): -93
- N#CCC(=N)OCC=O + methylamine (CN) ⇌ CN=CCOC(=N)CC#N + water (O): -30
- CN(C)C1CCC(=O)C(O)C1 + chlorine (ClCl) ⇌ CN(C)C1CCC(=O)C(O)(Cl)C1 + hydrogen chloride (Cl): -138
- CN(C)C1CCC(=O)C(O)C1 ⇌ CN(C)C1CCC(=O)C(=O)C1 + hydrogen ([H][H]): 103
- CN(C)C1CCC(=O)C(O)C1 + water (O) ⇌ CN(C)C1CCC(O)(O)C(O)C1: -29
- CN(C)C1CCC(=O)C(O)C1 + chlorine (ClCl) ⇌ CN(C)C1CC(O)C(=O)CC1Cl + hydrogen chloride (Cl): -117
- CN(C)C1CCC(=O)C(O)C1 + hydrogen ([H][H]) ⇌ CN(C)C1CCC(O)C(O)C1: -58
- CN(C)C1CCC(=O)C(O)C1 ⇌ CN(C)C1C=CC(=O)CC1 + water (O): 40
- CN(C)C1CCC(=O)C(O)C1 + hydroxylamine (NO) ⇌ CN(C)C1CCC(=NO)C(O)C1 + water (O): -26
- CN(C)C1CCC(=O)C(O)C1 + hydrogen cyanide (C#N) ⇌ CN(C)C1CCC(O)(C#N)C(O)C1: -49
- OC1C=C(C2CC2)C1 + hydrogen chloride (Cl) ⇌ OC1CC(C2CC2)C1Cl: -82
- OC1C=C(C2CC2)C1 ⇌ C1=CC(C2CC2)=C1 + water (O): 188
- OC1C=C(C2CC2)C1 + bromine (BrBr) ⇌ OC1CC(Br)(C2CC2)C1Br: -138
- OC1C=C(C2CC2)C1 + water (O) ⇌ OC1CC(O)(C2CC2)C1: -64
- OC1C=C(C2CC2)C1 + hydrogen bromide (Br) ⇌ OC1CC(C2CC2)C1Br: -91
- OC1C=C(C2CC2)C1 + hydrogen ([H][H]) ⇌ CC(C)C1=CC(O)C1: -156
- OC1C=C(C2CC2)C1 + hydrogen ([H][H]) ⇌ OC1CC(C2CC2)C1: -130
- OC1C=C(C2CC2)C1 ⇌ O=C1C=C(C2CC2)C1 + hydrogen ([H][H]): 39